# Calculated conformers of NCc1cc(C(F)(F)F)cc(S)n1 (isolated molecules, atoms numbered as in the SMILES, hydrogens last, from a machine-learned potential, ±0.4 kJ/mol)

conformer	shape	ΔE (kJ/mol)
1	H14-N1-C2-C3 75°; N1-C2-C3-C4 16°; C4-C5-C6-F7 83°; C10-C11-S12-H20 -180°	0.0
2	H14-N1-C2-C3 -55°; N1-C2-C3-C4 -123°; C4-C5-C6-F7 28°; C10-C11-S12-H20 -179°	0.6
3	H14-N1-C2-C3 -62°; N1-C2-C3-C4 129°; C4-C5-C6-F7 -104°; C10-C11-S12-H20 179°	0.9
4	H14-N1-C2-C3 76°; N1-C2-C3-C4 16°; C4-C5-C6-F7 -78°; C10-C11-S12-H20 0°	3.2
5	H14-N1-C2-C3 -59°; N1-C2-C3-C4 179°; C4-C5-C6-F7 -89°; C10-C11-S12-H20 1°	5.9